Conformers (calculated, gas phase, atoms numbered as in the SMILES, hydrogens last, ±0.4 kJ/mol)

CP(C)/C(CC(=O)Nc1cc2nnccc2cc1Br)=N\O:

conformer	shape	relative energy (kJ/mol)
1	C1-P2-C4-C5 23°; P2-C4-C5-C6 66°; C4-C5-C6-O7 -133°; C5-C6-N8-C9 180°; C6-N8-C9-C10 -4°	0.00
2	C1-P2-C4-C5 -125°; P2-C4-C5-C6 -65°; C4-C5-C6-O7 135°; C5-C6-N8-C9 178°; C6-N8-C9-C10 7°	0.05
3	C1-P2-C4-C5 25°; P2-C4-C5-C6 66°; C4-C5-C6-O7 -130°; C5-C6-N8-C9 -178°; C6-N8-C9-C10 -4°	0.05
4	C1-P2-C4-C5 -111°; P2-C4-C5-C6 91°; C4-C5-C6-O7 -44°; C5-C6-N8-C9 179°; C6-N8-C9-C10 0°	9.13

O=CN1CCC[C@H]2[C@H](Cc3ncn[nH]3)CCC[C@@H]21:

conformer	shape	relative energy (kJ/mol)
1	O1-C2-N3-C4 -174°; C7-C8-C9-C10 -49°; C8-C9-C10-N11 -69°; C6 on C7 equatorial; C9 on C8 equatorial; N3 on C18 equatorial	0.00
2	O1-C2-N3-C4 -174°; C7-C8-C9-C10 177°; C8-C9-C10-N11 -63°; C6 on C7 equatorial; C9 on C8 equatorial; N3 on C18 equatorial	0.46
3	O1-C2-N3-C4 7°; C7-C8-C9-C10 -57°; C8-C9-C10-N11 80°; C6 on C7 equatorial; C9 on C8 equatorial; N3 on C18 equatorial	2.22
4	O1-C2-N3-C4 -175°; C7-C8-C9-C10 -177°; C8-C9-C10-N11 106°; C6 on C7 equatorial; C9 on C8 equatorial; N3 on C18 equatorial	2.32
5	O1-C2-N3-C4 -175°; C7-C8-C9-C10 80°; C8-C9-C10-N11 39°; C6 on C7 equatorial; C9 on C8 equatorial; N3 on C18 equatorial	2.81

O=CN1CCC[C@H]2[C@@H](Cc3ncn[nH]3)CCC[C@H]21:

conformer	shape	relative energy (kJ/mol)
1	O1-C2-N3-C4 177°; C7-C8-C9-C10 -54°; C8-C9-C10-N11 105°; C6 on C7 axial; C9 on C8 equatorial; N3 on C18 equatorial	0.00
2	O1-C2-N3-C4 177°; C7-C8-C9-C10 -57°; C8-C9-C10-N11 -49°; C6 on C7 axial; C9 on C8 equatorial; N3 on C18 equatorial	2.39
3	O1-C2-N3-C4 177°; C7-C8-C9-C10 -66°; C8-C9-C10-N11 20°; C6 on C7 axial; C9 on C8 equatorial; N3 on C18 equatorial	6.90
4	O1-C2-N3-C4 -3°; C7-C8-C9-C10 -170°; C8-C9-C10-N11 48°; C6 on C7 axial; C9 on C8 equatorial; N3 on C18 equatorial	7.59
5	O1-C2-N3-C4 -3°; C7-C8-C9-C10 -167°; C8-C9-C10-N11 -85°; C6 on C7 axial; C9 on C8 equatorial; N3 on C18 equatorial	10.52

O=CN1CCC[C@H]2[C@@H](Cc3ncn[nH]3)CCC[C@@H]21:

conformer	shape	relative energy (kJ/mol)
1	O1-C2-N3-C4 -1°; C7-C8-C9-C10 -85°; C8-C9-C10-N11 -36°; C6 on C7 equatorial; C9 on C8 axial; N3 on C18 equatorial	0.00
2	O1-C2-N3-C4 -175°; C7-C8-C9-C10 -176°; C8-C9-C10-N11 -98°; C6 on C7 equatorial; C9 on C8 axial; N3 on C18 equatorial	4.47
3	O1-C2-N3-C4 6°; C7-C8-C9-C10 -174°; C8-C9-C10-N11 52°; C6 on C7 equatorial; C9 on C8 axial; N3 on C18 equatorial	8.31
4	O1-C2-N3-C4 7°; C7-C8-C9-C10 -178°; C8-C9-C10-N11 -99°; C6 on C7 equatorial; C9 on C8 axial; N3 on C18 equatorial	9.32
5	O1-C2-N3-C4 7°; C7-C8-C9-C10 -74°; C8-C9-C10-N11 -47°; C6 on C7 equatorial; C9 on C8 axial; N3 on C18 equatorial	10.53

CS[C@H]1CCC(=O)[C@@H](C(C)(C)C)C1:

conformer	shape	relative energy (kJ/mol)
1	C1-S2-C3-C4 168°; C6-C8-C9-C10 -175°	0.00
2	C1-S2-C3-C4 68°; C6-C8-C9-C10 65°	0.45
3	C1-S2-C3-C4 166°; C6-C8-C9-C10 -68°	9.19
4	C1-S2-C3-C4 59°; C6-C8-C9-C10 -69°	10.72
5	C1-S2-C3-C4 -72°; C6-C8-C9-C10 52°	12.52

CO[P@H]CB(O)O:

conformer	shape	relative energy (kJ/mol)
1	C1-O2-P3-C4 -168°; O2-P3-C4-B5 -49°; P3-C4-B5-O6 -142°; C4-B5-O6-H14 -179°; C4-B5-O7-H15 -4°; hydrogen bond O7-H···O2 1.89 Å	0.00
2	C1-O2-P3-C4 -170°; O2-P3-C4-B5 -37°; P3-C4-B5-O6 -69°; C4-B5-O6-H14 178°; C4-B5-O7-H15 -178°	23.64
3	C1-O2-P3-C4 -165°; O2-P3-C4-B5 -162°; P3-C4-B5-O6 -89°; C4-B5-O6-H14 0°; C4-B5-O7-H15 1°	23.87